# Calculated conformers (gas phase, atoms numbered as in the SMILES, hydrogens last, machine-learned potential, ±0.4 kJ/mol)

## CS(=O)(=O)C[C@@H](F)c1ccc(Cl)cc1

conformer,shape,relative energy (kJ/mol)
1,C1-S2-C5-C6 -73°; S2-C5-C6-F7 71°; C5-C6-C8-C9 -92°,0.0
2,C1-S2-C5-C6 86°; S2-C5-C6-F7 173°; C5-C6-C8-C9 106°,1.1
3,C1-S2-C5-C6 -161°; S2-C5-C6-F7 172°; C5-C6-C8-C9 99°,8.8
4,C1-S2-C5-C6 55°; S2-C5-C6-F7 -72°; C5-C6-C8-C9 -119°,13.2
5,C1-S2-C5-C6 -178°; S2-C5-C6-F7 88°; C5-C6-C8-C9 82°,13.2

## C[S@@](=O)[C@H](F)CC#N

conformer,shape,relative energy (kJ/mol)
1,C1-S2-C4-F5 -46°; S2-C4-C6-C7 -70°,0.0
2,C1-S2-C4-F5 -42°; S2-C4-C6-C7 -176°,0.1
3,C1-S2-C4-F5 58°; S2-C4-C6-C7 -165°,1.3
4,C1-S2-C4-F5 58°; S2-C4-C6-C7 83°,2.4
5,C1-S2-C4-F5 43°; S2-C4-C6-C7 -89°,13.1